## Calculated proton affinities of ON=COC(F)(F)F (gas phase, 298.15 K, from a machine-learned potential, ±1.9 kJ/mol)

ion formed	atom	proton affinity (kJ/mol)
O[NH+]=COC(F)(F)F	N	798.9
ON=C[OH+]C(F)(F)F	O	654.5